Calculated reaction enthalpies from bond strengths (isolated molecules, 298.15 K, bond dissociation enthalpies in kJ/mol, ±2 kJ/mol):

CC(C)(C)c1cc(C=O)[nH]n1 + OO (hydrogen peroxide) -> O=CO (formic acid) + CC(C)(C)c1cc(O)[nH]n1; broken C-C in CC(C)(C)c1cc(C=O)[nH]n1 445.6, O-O in OO (hydrogen peroxide) 209.5; formed C-O in O=CO (formic acid) 456.8, C-O in CC(C)(C)c1cc(O)[nH]n1 482.1; ΔH 655.1 - 938.9 = -283.8 kJ/mol